## Calculated proton affinities of CC#CC#CCCC(=O)O (gas phase, 298.15 K, ±0.5 kcal/mol)

| ion formed | atom | proton affinity (kcal/mol) |
| --- | --- | --- |
| CC#CC#CCCC(O)=[OH+] | O | 200.5 |